## Bond dissociation enthalpies, calculated (gas phase, 298.15 K, some bonds left out, from a machine-learned potential, ±2 kJ/mol)

### CC(=O)c1c[nH]c2cc(S(C)(=O)=O)ccc12

| bond | radicals formed | bond dissociation enthalpy (kJ/mol) |
| --- | --- | --- |
| C-S | CC(=O)c1c[nH]c2cc([S](=O)=O)ccc12 + methyl radical ([CH3]) | 300 |
| C-S | CC(=O)c1c[nH]c2c[c]ccc12 + C[S](=O)=O | 353 |
| C-C | methyl radical ([CH3]) + CS(=O)(=O)c1ccc2c([C]=O)c[nH]c2c1 | 355 |
| N-H | CC(=O)C1=C[N]c2cc(S(C)(=O)=O)ccc21 + hydrogen atom ([H]) | 402 |
| C-H | [CH2]C(=O)c1c[nH]c2cc(S(C)(=O)=O)ccc12 + hydrogen atom ([H]) | 405 |
| C-H | [CH2]S(=O)(=O)c1ccc2c(C(C)=O)c[nH]c2c1 + hydrogen atom ([H]) | 436 |
| C-C | acetyl radical (C[C]=O) + CS(=O)(=O)c1ccc2[c]c[nH]c2c1 | 450 |
| C-H | CC(=O)c1c[nH]c2cc(S(C)(=O)=O)c[c]c12 + hydrogen atom ([H]) | 476 |
| C-H | CC(=O)c1c[nH]c2cc(S(C)(=O)=O)[c]cc12 + hydrogen atom ([H]) | 479 |
| C-H | CC(=O)c1c[nH]c2[c]c(S(C)(=O)=O)ccc12 + hydrogen atom ([H]) | 484 |
| C-H | CC(=O)c1[c][nH]c2cc(S(C)(=O)=O)ccc12 + hydrogen atom ([H]) | 498 |

### Nc1ccnc(Cc2ccccc2)c1

| bond | radicals formed | bond dissociation enthalpy (kJ/mol) |
| --- | --- | --- |
| C-H | Nc1ccnc([CH]c2ccccc2)c1 + hydrogen atom ([H]) | 344 |
| C-C | Nc1c[c]ncc1 + benzyl radical ([CH2]c1ccccc1) | 365 |
| C-C | [CH2]c1cc(N)ccn1 + phenyl radical ([c]1ccccc1) | 387 |
| N-H | [NH]c1ccnc(Cc2ccccc2)c1 + hydrogen atom ([H]) | 399 |
| C-N | amino radical ([NH2]) + [c]1ccnc(Cc2ccccc2)c1 | 443 |
| C-H | Nc1c[c]nc(Cc2ccccc2)c1 + hydrogen atom ([H]) | 448 |
| C-H | Nc1ccnc(Cc2[c]cccc2)c1 + hydrogen atom ([H]) | 470 |
| C-H | Nc1ccnc(Cc2c[c]ccc2)c1 + hydrogen atom ([H]) | 470 |
| C-H | Nc1ccnc(Cc2cc[c]cc2)c1 + hydrogen atom ([H]) | 472 |
| C-H | Nc1[c]c(Cc2ccccc2)ncc1 + hydrogen atom ([H]) | 475 |
| C-H | Nc1[c]cnc(Cc2ccccc2)c1 + hydrogen atom ([H]) | 476 |

### CC(C)C(C)OO

| bond | radicals formed | bond dissociation enthalpy (kJ/mol) |
| --- | --- | --- |
| O-O | CC(C)C(C)[O] + hydroxyl radical ([OH]) | 187 |
| C-O | C[CH]C(C)C + [O]O | 297 |
| O-H | CC(C)C(C)O[O] + hydrogen atom ([H]) | 353 |
| C-C | methyl radical ([CH3]) + C[CH]C(C)OO | 368 |
| C-H | C[C](C)C(C)OO + hydrogen atom ([H]) | 403 |
| C-H | [CH2]C(C)C(C)OO + hydrogen atom ([H]) | 423 |
| C-H | [CH2]C(OO)C(C)C + hydrogen atom ([H]) | 428 |

### C#Cc1ccc(S)cc1

| bond | radicals formed | bond dissociation enthalpy (kJ/mol) |
| --- | --- | --- |
| S-H | C#Cc1ccc([S])cc1 + hydrogen atom ([H]) | 335 |
| C-S | C#Cc1cc[c]cc1 + sulfanyl radical ([SH]) | 368 |
| C-H | C#Cc1c[c]c(S)cc1 + hydrogen atom ([H]) | 473 |
| C-H | C#Cc1[c]cc(S)cc1 + hydrogen atom ([H]) | 477 |
| C-H | [C]#Cc1ccc(S)cc1 + hydrogen atom ([H]) | 542 |
| C-C | [C]#C + Sc1cc[c]cc1 | 588 |

### NCC(CF)C1CO1

| bond | radicals formed | bond dissociation enthalpy (kJ/mol) |
| --- | --- | --- |
| C-C | [CH2]N + FC[CH]C1CO1 | 334 |
| C-N | amino radical ([NH2]) + [CH2]C(CF)C1CO1 | 360 |
| C-C | NC[CH]C1CO1 + [CH2]F | 369 |
| C-H | N[CH]C(CF)C1CO1 + hydrogen atom ([H]) | 382 |
| C-C | NC[CH]CF + [CH]1CO1 | 400 |
| C-H | NC[C](CF)C1CO1 + hydrogen atom ([H]) | 401 |
| N-H | [NH]CC(CF)C1CO1 + hydrogen atom ([H]) | 416 |
| C-H | NCC([CH]F)C1CO1 + hydrogen atom ([H]) | 418 |
| C-H | NCC(CF)[C]1CO1 + hydrogen atom ([H]) | 428 |
| C-H | NCC(CF)C1[CH]O1 + hydrogen atom ([H]) | 434 |
| C-F | [CH2]C(CN)C1CO1 + fluorine atom ([F]) | 472 |

### CCCC(C)(SC)C1CCCC1(OC)OCc1ccccc1

| bond | radicals formed | bond dissociation enthalpy (kJ/mol) |
| --- | --- | --- |
| C-S | CCC[C](C)C1CCCC1(OC)OCc1ccccc1 + C[S] | 284 |
| C-O | CCCC(C)(SC)C1CCCC1([O])OC + benzyl radical ([CH2]c1ccccc1) | 288 |
| C-S | CCCC(C)([S])C1CCCC1(OC)OCc1ccccc1 + methyl radical ([CH3]) | 312 |
| C-C | CCC[C](C)SC + COC1(OCc2ccccc2)[CH]CCC1 | 319 |
| C-O | CCCC(C)(SC)C1CCCC1([O])OCc1ccccc1 + methyl radical ([CH3]) | 330 |
| C-C | [CH2]CC + COC1(OCc2ccccc2)CCCC1[C](C)SC | 332 |
| C-C | CCC[C](SC)C1CCCC1(OC)OCc1ccccc1 + methyl radical ([CH3]) | 338 |
| C-H | CCCC(C)(SC)C1CCCC1(OC)O[CH]c1ccccc1 + hydrogen atom ([H]) | 350 |
| C-O | CCCC(C)(SC)C1CCC[C]1OCc1ccccc1 + methoxy radical (C[O]) | 360 |
| C-C | ethyl radical ([CH2]C) + [CH2]C(C)(SC)C1CCCC1(OC)OCc1ccccc1 | 360 |
| C-C | methyl radical ([CH3]) + [CH2]CC(C)(SC)C1CCCC1(OC)OCc1ccccc1 | 371 |
| C-O | CCCC(C)(SC)C1CCC[C]1OC + [O]Cc1ccccc1 | 372 |
| C-H | [CH2]SC(C)(CCC)C1CCCC1(OC)OCc1ccccc1 + hydrogen atom ([H]) | 389 |
| C-H | CCCC(C)(SC)[C]1CCCC1(OC)OCc1ccccc1 + hydrogen atom ([H]) | 391 |
| C-H | CC[CH]C(C)(SC)C1CCCC1(OC)OCc1ccccc1 + hydrogen atom ([H]) | 401 |
| C-H | [CH2]OC1(OCc2ccccc2)CCCC1C(C)(CCC)SC + hydrogen atom ([H]) | 405 |
| C-H | CCCC(C)(SC)C1[CH]CCC1(OC)OCc1ccccc1 + hydrogen atom ([H]) | 405 |
| C-H | CCCC(C)(SC)C1C[CH]CC1(OC)OCc1ccccc1 + hydrogen atom ([H]) | 410 |
| C-H | C[CH]CC(C)(SC)C1CCCC1(OC)OCc1ccccc1 + hydrogen atom ([H]) | 410 |
| C-C | [CH2]OC1(OC)CCCC1C(C)(CCC)SC + phenyl radical ([c]1ccccc1) | 420 |
| C-H | [CH2]C(CCC)(SC)C1CCCC1(OC)OCc1ccccc1 + hydrogen atom ([H]) | 423 |
| C-H | [CH2]CCC(C)(SC)C1CCCC1(OC)OCc1ccccc1 + hydrogen atom ([H]) | 423 |
| C-H | CCCC(C)(SC)C1CC[CH]C1(OC)OCc1ccccc1 + hydrogen atom ([H]) | 427 |
| C-H | CCCC(C)(SC)C1CCCC1(OC)OCc1c[c]ccc1 + hydrogen atom ([H]) | 470 |
| C-H | CCCC(C)(SC)C1CCCC1(OC)OCc1cc[c]cc1 + hydrogen atom ([H]) | 472 |
| C-H | CCCC(C)(SC)C1CCCC1(OC)OCc1[c]cccc1 + hydrogen atom ([H]) | 475 |